**Conformers of C=C(CO)CO/C=C/S(C)(=O)=O (calculated, gas phase, atoms numbered as in the SMILES, hydrogens last, from a machine-learned potential, ±0.4 kJ/mol)**

{"conformer": "1", "shape": "C1-C2-C3-O4 128°; C2-C3-O4-H17 142°; C1-C2-C5-O6 122°; C2-C5-O6-C7 80°; C5-O6-C7-C8 -164°", "energy_above_the_lowest_kj_per_mol": 0.00}
{"conformer": "2", "shape": "C1-C2-C3-O4 -118°; C2-C3-O4-H17 66°; C1-C2-C5-O6 -118°; C2-C5-O6-C7 -177°; C5-O6-C7-C8 0°", "energy_above_the_lowest_kj_per_mol": 0.62}
{"conformer": "3", "shape": "C1-C2-C3-O4 -117°; C2-C3-O4-H17 64°; C1-C2-C5-O6 -113°; C2-C5-O6-C7 -97°; C5-O6-C7-C8 6°", "energy_above_the_lowest_kj_per_mol": 1.90}
{"conformer": "4", "shape": "C1-C2-C3-O4 -120°; C2-C3-O4-H17 64°; C1-C2-C5-O6 -5°; C2-C5-O6-C7 -81°; C5-O6-C7-C8 5°", "energy_above_the_lowest_kj_per_mol": 3.61}
{"conformer": "5", "shape": "C1-C2-C3-O4 -4°; C2-C3-O4-H17 172°; C1-C2-C5-O6 -124°; C2-C5-O6-C7 -180°; C5-O6-C7-C8 0°", "energy_above_the_lowest_kj_per_mol": 3.68}